Conformers (calculated, gas phase, atoms numbered as in the SMILES, hydrogens last, from a machine-learned potential, ±0.1 kcal/mol)

**Cc1cc(CC(C)(C)CO[C@H]2CC[C@@H]3OCN[C@H]3O2)co1**

{"conformer": "1", "shape": "C3-C4-C5-C6 -97°; C4-C5-C6-C7 57°; C5-C6-C9-O10 -57°; C6-C9-O10-C11 178°; C9-O10-C11-C12 168°; O10 on C11 equatorial; O15 on C14 equatorial; N17 on C18 equatorial", "relative_energy_kcal_per_mol": 0.00}
{"conformer": "2", "shape": "C3-C4-C5-C6 -84°; C4-C5-C6-C7 -65°; C5-C6-C9-O10 -64°; C6-C9-O10-C11 -175°; C9-O10-C11-C12 170°; O10 on C11 equatorial; O15 on C14 equatorial; N17 on C18 equatorial", "relative_energy_kcal_per_mol": 1.38}
{"conformer": "3", "shape": "C3-C4-C5-C6 -82°; C4-C5-C6-C7 58°; C5-C6-C9-O10 -65°; C6-C9-O10-C11 171°; C9-O10-C11-C12 168°; O10 on C11 equatorial; O15 on C14 equatorial; N17 on C18 equatorial", "relative_energy_kcal_per_mol": 1.46}
{"conformer": "4", "shape": "C3-C4-C5-C6 83°; C4-C5-C6-C7 -58°; C5-C6-C9-O10 -179°; C6-C9-O10-C11 -176°; C9-O10-C11-C12 171°; O10 on C11 equatorial; O15 on C14 equatorial; N17 on C18 equatorial", "relative_energy_kcal_per_mol": 1.70}
{"conformer": "5", "shape": "C3-C4-C5-C6 -82°; C4-C5-C6-C7 59°; C5-C6-C9-O10 58°; C6-C9-O10-C11 178°; C9-O10-C11-C12 170°; O10 on C11 equatorial; O15 on C14 equatorial; N17 on C18 equatorial", "relative_energy_kcal_per_mol": 1.71}

**Cc1cc(CC(C)(C)CO[C@H]2CC[C@@H]3OCN[C@@H]3O2)co1**

{"conformer": "1", "shape": "C3-C4-C5-C6 66°; C4-C5-C6-C7 -72°; C5-C6-C9-O10 -86°; C6-C9-O10-C11 174°; C9-O10-C11-C12 166°", "relative_energy_kcal_per_mol": 0.00}
{"conformer": "2", "shape": "C3-C4-C5-C6 -81°; C4-C5-C6-C7 -63°; C5-C6-C9-O10 -63°; C6-C9-O10-C11 175°; C9-O10-C11-C12 170°", "relative_energy_kcal_per_mol": 0.46}
{"conformer": "3", "shape": "C3-C4-C5-C6 -71°; C4-C5-C6-C7 71°; C5-C6-C9-O10 76°; C6-C9-O10-C11 -152°; C9-O10-C11-C12 169°", "relative_energy_kcal_per_mol": 1.36}
{"conformer": "4", "shape": "C3-C4-C5-C6 -65°; C4-C5-C6-C7 -51°; C5-C6-C9-O10 65°; C6-C9-O10-C11 -102°; C9-O10-C11-C12 178°", "relative_energy_kcal_per_mol": 1.55}

**COC(=O)c1c(S(N)(=O)=O)ccnc1/C=N/O**

{"conformer": "1", "shape": "C1-O2-C3-O4 -1°; O2-C3-C5-C6 111°; C5-C6-S7-N8 71°; C6-S7-N8-H21 73°; N13-C14-C15-N16 161°; hydrogen bond N8-H···O4 2.04 Å", "relative_energy_kcal_per_mol": 0.00}
{"conformer": "2", "shape": "C1-O2-C3-O4 1°; O2-C3-C5-C6 -113°; C5-C6-S7-N8 -75°; C6-S7-N8-H21 -145°; N13-C14-C15-N16 -161°; hydrogen bond N8-H···O4 2.14 Å", "relative_energy_kcal_per_mol": 1.55}
{"conformer": "3", "shape": "C1-O2-C3-O4 3°; O2-C3-C5-C6 69°; C5-C6-S7-N8 -80°; C6-S7-N8-H21 88°; N13-C14-C15-N16 -155°", "relative_energy_kcal_per_mol": 4.39}
{"conformer": "4", "shape": "C1-O2-C3-O4 4°; O2-C3-C5-C6 118°; C5-C6-S7-N8 77°; C6-S7-N8-H21 143°; N13-C14-C15-N16 -5°; hydrogen bond N8-H···O4 2.18 Å", "relative_energy_kcal_per_mol": 4.55}

**COC(=O)c1c(S(N)(=O)=O)ccnc1/C=N\O**

{"conformer": "1", "shape": "C1-O2-C3-O4 -4°; O2-C3-C5-C6 -118°; C5-C6-S7-N8 -77°; C6-S7-N8-H21 83°; N13-C14-C15-N16 1°; hydrogen bond N8-H···O4 2.17 Å; hydrogen bond O17-H···N13 1.74 Å", "relative_energy_kcal_per_mol": 0.00}
{"conformer": "2", "shape": "C1-O2-C3-O4 3°; O2-C3-C5-C6 -131°; C5-C6-S7-N8 -75°; C6-S7-N8-H21 82°; N13-C14-C15-N16 -132°; hydrogen bond N8-H···O4 2.07 Å", "relative_energy_kcal_per_mol": 0.61}
{"conformer": "3", "shape": "C1-O2-C3-O4 4°; O2-C3-C5-C6 56°; C5-C6-S7-N8 -81°; C6-S7-N8-H21 -141°; N13-C14-C15-N16 -130°", "relative_energy_kcal_per_mol": 3.15}

**CN(C)c1cncc(N(C)C)c1**

{"conformer": "1", "shape": "C1-N2-C4-C5 -163°; C7-C8-N9-C10 162°", "relative_energy_kcal_per_mol": 0.00}
{"conformer": "2", "shape": "C1-N2-C4-C5 -19°; C7-C8-N9-C10 -18°", "relative_energy_kcal_per_mol": 0.01}
{"conformer": "3", "shape": "C1-N2-C4-C5 -138°; C7-C8-N9-C10 -163°", "relative_energy_kcal_per_mol": 0.40}
{"conformer": "4", "shape": "C1-N2-C4-C5 21°; C7-C8-N9-C10 -134°", "relative_energy_kcal_per_mol": 0.48}

**CS[C@H]1C=CCC[C@H]1Cl**

{"conformer": "1", "shape": "C1-S2-C3-C4 145°", "relative_energy_kcal_per_mol": 0.00}
{"conformer": "2", "shape": "C1-S2-C3-C4 -48°", "relative_energy_kcal_per_mol": 1.39}
{"conformer": "3", "shape": "C1-S2-C3-C4 179°", "relative_energy_kcal_per_mol": 1.47}
{"conformer": "4", "shape": "C1-S2-C3-C4 -51°", "relative_energy_kcal_per_mol": 1.73}
{"conformer": "5", "shape": "C1-S2-C3-C4 46°", "relative_energy_kcal_per_mol": 2.04}